# Reaction enthalpies from bond strengths (computed, isolated molecules, 298.15 K, bond dissociation enthalpies in kJ/mol, ±2 kJ/mol)

CC(=O)Oc1c[nH]c2cc(C)ccc12 + hydrogen bromide, Br -> CC(=O)OBr + Cc1ccc2cc[nH]c2c1; broken O-C in CC(=O)Oc1c[nH]c2cc(C)ccc12 438.7, Br-H in hydrogen bromide, Br 364.7; formed O-Br in CC(=O)OBr 177.8, C-H in Cc1ccc2cc[nH]c2c1 501.1; ΔH 803.4 - 678.9 = 124.5 kJ/mol

O=CC1CC(C(=O)O)CO1 + hydrogen chloride, Cl -> O=CC1OCC(C(=O)O)C1Cl + hydrogen, [H][H]; broken C-H in O=CC1CC(C(=O)O)CO1 417.2, Cl-H in hydrogen chloride, Cl 431.1; formed C-Cl in O=CC1OCC(C(=O)O)C1Cl 343.2, H-H in hydrogen, [H][H] 435.4; ΔH 848.3 - 778.6 = 69.7 kJ/mol

CC(=O)c1ccc2ccc(C#N)nc2c1 + hydrogen, [H][H] -> methane, C + N#Cc1ccc2ccc(C=O)cc2n1; broken C-C in CC(=O)c1ccc2ccc(C#N)nc2c1 360.6, H-H in hydrogen, [H][H] 435.4; formed C-H in methane, C 438.0, C-H in N#Cc1ccc2ccc(C=O)cc2n1 383.7; ΔH 796.0 - 821.7 = -25.7 kJ/mol

c1c[nH]nn1 + chloromethane, CCl -> Cc1c[nH]nn1 + hydrogen chloride, Cl; broken C-H in c1c[nH]nn1 501.9, C-Cl in chloromethane, CCl 349.7; formed C-C in Cc1c[nH]nn1 468.1, H-Cl in hydrogen chloride, Cl 431.1; ΔH 851.6 - 899.2 = -47.6 kJ/mol

O=C=CCC1CCC1 + hydrogen, [H][H] -> methylcyclobutane, CC1CCC1 + ketene, C=C=O; broken C-C in O=C=CCC1CCC1 382.6, H-H in hydrogen, [H][H] 435.4; formed C-H in methylcyclobutane, CC1CCC1 420.4, C-H in ketene, C=C=O 443.3; ΔH 818.0 - 863.7 = -45.7 kJ/mol